# Reaction thermochemistry, calculated (gas phase, 298.15 K, ±3 kJ/mol)

reaction: type, reaction enthalpy (kJ/mol)
COC(=O)C(O)C(C)=O + O → CC(=O)C(O)C(=O)O + CO: hydrolysis of the C(=O)-O bond, 10.2
COC(O)C(=O)CO + NO → COC(O)C(CO)=NO + O: oxime formation, -36.3
COC(O)C(C)=O → COC(=O)C(C)=O + [H][H]: loss of hydrogen from the alcohol, 32.3
COCC(O)C(=O)CF + O → COCC(O)C(O)(O)CF: hydration of the carbonyl group, -43.6
CS(=O)(=O)CC(=O)CO → CS(=O)(=O)CC(=O)C=O + [H][H]: loss of hydrogen from the alcohol, 106.9
CS(=O)CC(=O)C(O)S + C → CC(=O)CS(C)=O + OCS: exchange of groups with methane, 24.9